Computed positions (Å), relaxed molecules. Atoms in the order of the SMILES, hydrogens last

CS[C@H]1C=C[C@H](CF)C=C1

{"atoms": ["C", "S", "C", "C", "C", "C", "C", "F", "C", "C", "H", "H", "H", "H", "H", "H", "H", "H", "H", "H", "H"],
 "positions": [[1.383, -0.536, 2.335], [0.777, -2.158, 1.842], [-0.114, -1.709, 0.302], [-1.245, -0.782, 0.601], [-1.289, 0.48, 0.172], [-0.244, 1.09, -0.713], [-0.879, 1.707, -1.951], [-1.74, 2.73, -1.579], [0.799, 0.101, -1.137], [0.84, -1.16, -0.705], [1.94, -0.685, 3.255], [0.556, 0.145, 2.519], [2.044, -0.124, 1.576], [-0.495, -2.677, -0.028], [-2.033, -1.169, 1.235], [-2.124, 1.114, 0.442], [0.24, 1.915, -0.178], [-0.121, 2.136, -2.605], [-1.46, 0.966, -2.499], [1.546, 0.446, -1.844], [1.623, -1.827, -1.044]]}

Bonds of each atom but hydrogen, with their lengths:
C1: S2 1.800, H11 1.086, H12 1.087, H13 1.088
S2: C1 1.800, C3 1.835
C3: S2 1.835, C4 1.493, C10 1.492, H14 1.091
C4: C3 1.493, C5 1.334, H15 1.083
C5: C4 1.334, C6 1.499, H16 1.083
C6: C5 1.499, C7 1.522, C9 1.499, H17 1.096
C7: C6 1.522, F8 1.388, H18 1.089, H19 1.089
F8: C7 1.388
C9: C6 1.499, C10 1.334, H20 1.085
C10: C3 1.492, C9 1.334, H21 1.083

Angles: C1–S2–C3 100°, S2–C3–C4 111°, S2–C3–C10 110°, C4–C3–C10 113°, C3–C4–C5 123°, C4–C5–C6 124°, C5–C6–C7 111°, C5–C6–C9 113°, C7–C6–C9 109°, C6–C7–F8 110°, C6–C9–C10 124°, C3–C10–C9 123°

C6 [C@H]: H17, C7, C9 anticlockwise seen from C5

O=C[C@@H]1CC[C@@H]1B(O)O

{"atoms": ["O", "C", "C", "C", "C", "C", "B", "O", "O", "H", "H", "H", "H", "H", "H", "H", "H", "H"],
 "positions": [[-0.325, 0.563, -2.253], [-1.226, 0.579, -1.441], [-1.191, 0.074, -0.04], [-0.981, 1.309, 0.9], [0.502, 0.905, 1.004], [0.117, -0.532, 0.542], [1.205, -1.392, -0.222], [1.843, -2.34, 0.528], [1.59, -1.219, -1.509], [-2.182, 1.062, -1.714], [-2.113, -0.484, 0.133], [-1.218, 2.293, 0.497], [-1.512, 1.168, 1.838], [1.103, 1.418, 0.253], [0.983, 1.003, 1.975], [-0.178, -1.089, 1.433], [2.527, -2.778, 0.017], [1.056, -0.536, -1.941]]}

Bonds of each atom but hydrogen, with their lengths:
O1: C2 1.213
C2: O1 1.213, C3 1.490, H10 1.105
C3: C2 1.490, C4 1.566, C6 1.555, H11 1.092
C4: C3 1.566, C5 1.541, H12 1.089, H13 1.087
C5: C4 1.541, C6 1.558, H14 1.090, H15 1.088
C6: C3 1.555, C5 1.558, B7 1.583, H16 1.091
B7: C6 1.583, O8 1.367, O9 1.354
O8: B7 1.367, H17 0.960
O9: B7 1.354, H18 0.969

Angles: O1–C2–C3 127°, C2–C3–C4 107°, C2–C3–C6 120°, C4–C3–C6 88°, C3–C4–C5 88°, C4–C5–C6 89°, C3–C6–C5 88°, C3–C6–B7 128°, C5–C6–B7 118°, C6–B7–O8 116°, C6–B7–O9 126°, O8–B7–O9 119°